## Calculated geometry (gas phase, Å, at the energy minimum)

### COC(=O)NC(=S)NOC(F)(F)F, C4H5F3N2O3S

18
COC(=O)NC(=S)NOC(F)(F)F C4H5F3N2O3S
F 2.8593 0.3662 3.7692
F 0.7155 0.1542 3.7180
S 0.2698 -2.5713 1.6622
C -1.7351 0.5674 -3.2203
H 1.0004 0.6261 0.3030
O 0.0043 0.8955 -1.2693
H -1.2480 -1.8855 -0.4346
N -0.6652 -1.0774 -0.2894
H -0.7899 0.6591 -3.7467
H -2.0250 1.5337 -2.8189
C 0.1910 -1.1859 0.8004
O 1.9710 -0.1554 1.8888
C -0.6961 -0.0924 -1.2465
N 0.8556 -0.0259 1.0695
H -2.5040 0.1747 -3.8738
C 1.7776 0.5551 3.0459
F 1.6373 1.8547 2.8016
O -1.6186 -0.3930 -2.1591

Rotational constants (GHz): 1.268, 0.361, 0.299

### CC(C)OC(=O)CC(F)(F)F, C6H9F3O2

20
CC(C)OC(=O)CC(F)(F)F C6H9F3O2
F -2.0814 -0.8225 -1.5096
F -2.8595 -1.7971 0.2434
O -0.1917 -1.0063 1.7506
C -0.5965 -2.1967 -0.2928
H -0.9146 1.5517 1.2967
F -2.4345 -2.9483 -1.5271
H -0.5643 2.2712 -0.2862
H 0.2110 2.9063 1.1716
C -0.0709 -1.0596 0.5552
C 2.1147 1.6041 -0.3839
C -2.0036 -1.9328 -0.7704
O 0.5351 -0.1431 -0.2024
H 1.7249 1.8649 -1.3667
H 2.9180 0.8810 -0.5073
C 1.0157 1.0430 0.4860
C -0.1396 2.0001 0.6797
H 1.4061 0.7216 1.4502
H 0.0248 -2.3396 -1.1724
H 2.5235 2.5021 0.0763
H -0.6170 -3.1001 0.3092

Rotational constants (GHz): 2.119, 0.592, 0.571